# Bonds broken and formed, calculated (gas phase, 298.15 K, bond dissociation enthalpies in kcal/mol, ±0.5 kcal/mol)

NCC(N)CC(F)(F)F + hydrogen peroxide (OO) → hydroxylamine (NO) + NCC(O)CC(F)(F)F: ΔH -23.5 kcal/mol
  broken: N-C in NCC(N)CC(F)(F)F 87.6, O-O in hydrogen peroxide (OO) 50.1
  formed: N-O in hydroxylamine (NO) 63.6, C-O in NCC(O)CC(F)(F)F 97.6

NCC(N)CCO + chloromethane (CCl) → CC(CN)CCO + NCl: ΔH 20.4 kcal/mol
  broken: C-N in NCC(N)CCO 85.6, C-Cl in chloromethane (CCl) 83.6
  formed: C-C in CC(CN)CCO 87.5, N-Cl in NCl 61.3

NCCC(N)CC(N)=O + methane (C) → CCCC(N)CC(N)=O + ammonia (N): ΔH -6.4 kcal/mol
  broken: C-N in NCCC(N)CC(N)=O 85.2, C-H in methane (C) 104.7
  formed: C-C in CCCC(N)CC(N)=O 89.1, N-H in ammonia (N) 107.2

NCCC(N)CC1CC1 + methane (C) → CCC(N)CC1CC1 + methylamine (CN): ΔH 4.7 kcal/mol
  broken: C-C in NCCC(N)CC1CC1 82.4, C-H in methane (C) 104.7
  formed: C-C in CCC(N)CC1CC1 89.7, C-H in methylamine (CN) 92.7